Calculated positions (Å), a relaxed molecule. Atoms in no particular order

atom x y z
C1 0.058 1.413 -0.130
H2 0.282 3.551 -0.351
H3 -2.793 -2.153 -2.627
H4 -1.939 -3.754 -3.023
C5 -1.067 -2.570 -1.511
H6 -0.601 1.311 -0.977
C7 0.416 0.291 0.623
H8 -0.246 -3.235 -1.290
C9 -1.983 -2.845 -2.442
C10 -0.024 -1.079 0.279
F11 1.826 3.989 1.659
H12 1.536 -0.440 2.291
H13 2.388 1.827 2.939
C14 1.262 0.439 1.726
O15 0.436 -2.070 0.812
O16 -2.055 -0.508 -0.850
C17 1.367 2.779 1.319
C18 -1.144 -1.304 -0.748
C19 0.541 2.669 0.215
C20 1.740 1.687 2.087

Bonds of each atom but hydrogen, with their lengths:
C1: H6 1.078, C7 1.398, C19 1.389
C5: H8 1.079, C9 1.335, C18 1.480
C7: C1 1.398, C10 1.479, C14 1.398
C9: H3 1.081, H4 1.080, C5 1.335
C10: C7 1.479, O15 1.216, C18 1.536
F11: C17 1.338
C14: C7 1.398, H12 1.080, C20 1.384
O15: C10 1.216
O16: C18 1.214
C17: F11 1.338, C19 1.383, C20 1.386
C18: C5 1.480, C10 1.536, O16 1.214
C19: C1 1.389, H2 1.080, C17 1.383
C20: H13 1.080, C14 1.384, C17 1.386

Double bonds: C5=C9, C10=O15, O16=C18
Aromatic bonds: C1:C7, C1:C19, C7:C14, C14:C20, C17:C19, C17:C20

SMILES: C=CC(=O)C(=O)c1ccc(F)cc1

Atoms in the order of the SMILES: C9, C5, C18, O16, C10, O15, C7, C14, C20, C17, F11, C19, C1